Conformers, calculated (gas phase, atoms numbered as in the SMILES, hydrogens last, from a machine-learned potential, ±0.1 kcal/mol):

NC(=O)CCCCCCO

{"conformer": "1", "shape": "H11-N1-C2-O3 -177°; N1-C2-C4-C5 -88°; C2-C4-C5-C6 -52°; C4-C5-C6-C7 92°; C5-C6-C7-C8 -169°; hydrogen bond O10-H···O3 1.90 Å", "relative_energy_kcal_per_mol": 0.00}
{"conformer": "2", "shape": "H11-N1-C2-O3 -8°; N1-C2-C4-C5 -21°; C2-C4-C5-C6 -65°; C4-C5-C6-C7 -174°; C5-C6-C7-C8 -61°; hydrogen bond N1-H···O10 2.03 Å", "relative_energy_kcal_per_mol": 1.64}
{"conformer": "3", "shape": "H11-N1-C2-O3 -13°; N1-C2-C4-C5 -160°; C2-C4-C5-C6 78°; C4-C5-C6-C7 -66°; C5-C6-C7-C8 93°; hydrogen bond O10-H···O3 2.04 Å", "relative_energy_kcal_per_mol": 1.77}
{"conformer": "4", "shape": "H11-N1-C2-O3 8°; N1-C2-C4-C5 -152°; C2-C4-C5-C6 68°; C4-C5-C6-C7 -177°; C5-C6-C7-C8 179°", "relative_energy_kcal_per_mol": 2.07}
{"conformer": "5", "shape": "H11-N1-C2-O3 174°; N1-C2-C4-C5 -151°; C2-C4-C5-C6 69°; C4-C5-C6-C7 -177°; C5-C6-C7-C8 -180°", "relative_energy_kcal_per_mol": 2.16}

CC(=O)Nc1nccc(CF)n1

{"conformer": "1", "shape": "C1-C2-N4-C5 1°; C2-N4-C5-N6 -1°; C8-C9-C10-F11 3°", "relative_energy_kcal_per_mol": 0.00}
{"conformer": "2", "shape": "C1-C2-N4-C5 -1°; C2-N4-C5-N6 -179°; C8-C9-C10-F11 0°", "relative_energy_kcal_per_mol": 0.09}
{"conformer": "3", "shape": "C1-C2-N4-C5 -179°; C2-N4-C5-N6 -170°; C8-C9-C10-F11 -1°", "relative_energy_kcal_per_mol": 3.16}
{"conformer": "4", "shape": "C1-C2-N4-C5 0°; C2-N4-C5-N6 180°; C8-C9-C10-F11 -180°", "relative_energy_kcal_per_mol": 3.28}